Calculated conformers (isolated molecules, atoms numbered as in the SMILES, hydrogens last, ±0.1 kcal/mol)

**FC/C=C/[C@@H]1C[C@H]1c1ccc(Cl)cc1**

conformer: shape | energy above the lowest (kcal/mol)
- 1: F1-C2-C3-C4 120°; C3-C4-C5-C6 -147°; C6-C7-C8-C9 29° | 0.00
- 2: F1-C2-C3-C4 119°; C3-C4-C5-C6 -146°; C6-C7-C8-C9 128° | 0.72
- 3: F1-C2-C3-C4 121°; C3-C4-C5-C6 -16°; C6-C7-C8-C9 33° | 0.95
- 4: F1-C2-C3-C4 -119°; C3-C4-C5-C6 -19°; C6-C7-C8-C9 -52° | 1.94

**FC(F)(F)Oc1nc(S)n[nH]1**

- 1: F1-C2-O5-C6 61°; C2-O5-C6-N7 0°; N7-C8-S9-H12 -179° | 0.00
- 2: F1-C2-O5-C6 61°; C2-O5-C6-N7 0°; N7-C8-S9-H12 0° | 0.11
- 3: F1-C2-O5-C6 67°; C2-O5-C6-N7 121°; N7-C8-S9-H12 179° | 1.35
- 4: F1-C2-O5-C6 61°; C2-O5-C6-N7 180°; N7-C8-S9-H12 1° | 2.08